# Computed enthalpies of homolysis (gas phase, 298.15 K, ±0.6 kcal/mol)

## C=CCCc1cccc(N(C)C)c1

bond	radicals formed	enthalpy of homolysis (kcal/mol)
C-C	[CH2]C=C + [CH2]c1cccc(N(C)C)c1	63.1
C-N	C=CCCc1cccc([N]C)c1 + [CH3]	69.6
C-H	C=C[CH]Cc1cccc(N(C)C)c1 + [H]	85.6
C-H	C=CC[CH]c1cccc(N(C)C)c1 + [H]	88.9
C-H	[CH2]N(C)c1cccc(CCC=C)c1 + [H]	90.1
C-N	C=CCCc1c[c]ccc1 + C[N]C	94.3
C-C	[CH]=C + [CH2]Cc1cccc(N(C)C)c1	100.8
C-C	[CH2]CC=C + CN(C)c1c[c]ccc1	102.6
C-H	C=[C]CCc1cccc(N(C)C)c1 + [H]	107.4
C-H	C=CCCc1[c]c(N(C)C)ccc1 + [H]	111.1
C-H	[CH]=CCCc1cccc(N(C)C)c1 + [H]	111.3
C-H	C=CCCc1cc[c]c(N(C)C)c1 + [H]	111.4
C-H	C=CCCc1c[c]cc(N(C)C)c1 + [H]	112.0
C-H	C=CCCc1[c]ccc(N(C)C)c1 + [H]	113.5

## C=CCCc1cccc(NC(C)=O)c1

bond	radicals formed	enthalpy of homolysis (kcal/mol)
C-C	[CH2]C=C + [CH2]c1cccc(NC(C)=O)c1	63.1
C-N	C=CCCc1cccc([NH])c1 + C[C]=O	83.0
C-H	C=C[CH]Cc1cccc(NC(C)=O)c1 + [H]	85.4
C-C	C=CCCc1cccc(N[C]=O)c1 + [CH3]	87.7
C-H	C=CC[CH]c1cccc(NC(C)=O)c1 + [H]	88.2
N-H	C=CCCc1cccc([N]C(C)=O)c1 + [H]	96.0
C-H	[CH2]C(=O)Nc1cccc(CCC=C)c1 + [H]	97.8
C-C	[CH]=C + [CH2]Cc1cccc(NC(C)=O)c1	100.9
C-C	[CH2]CC=C + CC(=O)Nc1c[c]ccc1	103.2
C-H	C=[C]CCc1cccc(NC(C)=O)c1 + [H]	107.7
C-N	C=CCCc1c[c]ccc1 + CC([NH])=O	109.7
C-H	[CH]=CCCc1cccc(NC(C)=O)c1 + [H]	110.9
C-H	C=CCCc1c[c]cc(NC(C)=O)c1 + [H]	112.7
C-H	C=CCCc1[c]c(NC(C)=O)ccc1 + [H]	113.1
C-H	C=CCCc1cc[c]c(NC(C)=O)c1 + [H]	113.2
C-H	C=CCCc1[c]ccc(NC(C)=O)c1 + [H]	113.3

## C=CCCc1cccc(OC)c1

bond	radicals formed	enthalpy of homolysis (kcal/mol)
C-C	[CH2]C=C + [CH2]c1cccc(OC)c1	62.6
C-O	C=CCCc1cccc([O])c1 + [CH3]	64.7
C-H	C=C[CH]Cc1cccc(OC)c1 + [H]	85.6
C-H	C=CC[CH]c1cccc(OC)c1 + [H]	88.1
C-H	[CH2]Oc1cccc(CCC=C)c1 + [H]	97.5
C-C	[CH]=C + [CH2]Cc1cccc(OC)c1	100.7
C-O	C=CCCc1c[c]ccc1 + C[O]	101.6
C-C	[CH2]CC=C + COc1c[c]ccc1	102.8
C-H	C=[C]CCc1cccc(OC)c1 + [H]	107.4
C-H	[CH]=CCCc1cccc(OC)c1 + [H]	110.9
C-H	C=CCCc1c[c]cc(OC)c1 + [H]	112.3
C-H	C=CCCc1[c]c(OC)ccc1 + [H]	112.4
C-H	C=CCCc1cc[c]c(OC)c1 + [H]	112.8
C-H	C=CCCc1[c]ccc(OC)c1 + [H]	113.5